Bond lengths and angles (calculated, isolated molecules, atoms numbered as in the SMILES, hydrogens last):

C=C[C@H](S/C=C\CCO)C1CC1:

bond	length (Å)
C1=C2	1.333
C2-C3	1.492
C3-S4	1.835
S4-C5	1.752
C5=C6	1.339
C6-C7	1.495
C7-C8	1.526
C8-O9	1.415
C3-C10	1.511
C10-C11	1.502
C11-C12	1.504
C12-C10	1.502

angle	value (degrees)
C1-C2-C3	123.4
C2-C3-S4	110.1
C2-C3-C10	115.0
S4-C3-C10	106.0
C3-S4-C5	99.7
S4-C5-C6	124.6
C5-C6-C7	125.6
C6-C7-C8	111.3
C7-C8-O9	112.1
C3-C10-C11	121.5
C3-C10-C12	120.8
C11-C10-C12	60.1
C10-C11-C12	60.0
C11-C12-C10	60.0

C=C[C@H](S/C=C/CCO)c1ccc(N)cc1:

bond	length (Å)
C1=C2	1.331
C2-C3	1.502
C3-S4	1.830
S4-C5	1.751
C5=C6	1.336
C6-C7	1.496
C7-C8	1.527
C8-O9	1.414
C3-C10	1.510
C10:C11	1.392
C11:C12	1.389
C12:C13	1.395
C13-N14	1.394
C13:C15	1.398
C15:C16	1.387
C16:C10	1.395

angle	value (degrees)
C1-C2-C3	123.7
C2-C3-S4	105.4
C2-C3-C10	111.7
S4-C3-C10	113.1
C3-S4-C5	103.3
S4-C5-C6	127.7
C5-C6-C7	123.4
C6-C7-C8	110.9
C7-C8-O9	112.6
C3-C10-C11	119.9
C3-C10-C16	122.1
C11-C10-C16	118.0
C10-C11-C12	121.4
C11-C12-C13	120.4

C=C[C@H](S/C=C/CCl)C(F)(F)F:

bond	length (Å)
C1=C2	1.332
C2-C3	1.494
C3-S4	1.830
S4-C5	1.749
C5=C6	1.335
C6-C7	1.486
C7-Cl8	1.796
C3-C9	1.519
C9-F10	1.333
C9-F11	1.337
C9-F12	1.336

angle	value (degrees)
C1-C2-C3	122.8
C2-C3-S4	111.3
C2-C3-C9	111.4
S4-C3-C9	107.9
C3-S4-C5	98.3
S4-C5-C6	122.2
C5-C6-C7	121.9
C6-C7-Cl8	110.5
C3-C9-F10	111.9
C3-C9-F11	111.9
C3-C9-F12	110.3
F10-C9-F11	107.6
F10-C9-F12	107.4
F11-C9-F12	107.5